# Computed bond dissociation enthalpy by substituent (gas phase, 298.15 K, machine-learned potential, ±0.02 eV)

substituent: molecule | product | bond dissociation enthalpy (eV)
H: CSc1ccccc1 | CSc1c[c]ccc1 + [H] | 4.834
isopropyl: CSc1ccc(C(C)C)cc1 | CSc1c[c]c(C(C)C)cc1 + [H] | 4.838
methylthio: CSc1ccc(SC)cc1 | CSc1[c]cc(SC)cc1 + [H] | 4.855
aminomethyl: CSc1ccc(CN)cc1 | CSc1c[c]c(CN)cc1 + [H] | 4.867
methyl: CSc1ccc(C)cc1 | CSc1c[c]c(C)cc1 + [H] | 4.870
phenyl: CSc1ccc(-c2ccccc2)cc1 | CSc1c[c]c(-c2ccccc2)cc1 + [H] | 4.870
benzyl: CSc1ccc(Cc2ccccc2)cc1 | CSc1c[c]c(Cc2ccccc2)cc1 + [H] | 4.874
oxiranyl: CSc1ccc(C2CO2)cc1 | CSc1c[c]c(C2CO2)cc1 + [H] | 4.923
methoxycarbonyl: COC(=O)c1ccc(SC)cc1 | COC(=O)c1[c]cc(SC)cc1 + [H] | 4.929
chloro: CSc1ccc(Cl)cc1 | CSc1c[c]c(Cl)cc1 + [H] | 4.955
methylsulfonyl: CSc1ccc(S(C)(=O)=O)cc1 | CSc1c[c]c(S(C)(=O)=O)cc1 + [H] | 4.955
nitro: CSc1ccc([N+](=O)[O-])cc1 | CSc1c[c]c([N+](=O)[O-])cc1 + [H] | 5.003

allyl: C=CCC1CCCCC1 | C=CCC1[CH]CCCC1 + [H] | 4.232
tert-butyl: CC(C)(C)C1CCCCC1 | CC(C)(C)C1[CH]CCCC1 + [H] | 4.263
chloro: ClC1CCCCC1 | ClC1[CH]CCCC1 + [H] | 4.266
methylthio: CSC1CCCCC1 | CSC1[CH]CCCC1 + [H] | 4.288
acetyl: CC(=O)C1CCCCC1 | CC(=O)C1[CH]CCCC1 + [H] | 4.289
4-methoxyphenyl: COc1ccc(C2CCCCC2)cc1 | COc1ccc(C2[CH]CCCC2)cc1 + [H] | 4.289
4-(trifluoromethyl)phenyl: FC(F)(F)c1ccc(C2CCCCC2)cc1 | FC(F)(F)c1ccc(C2[CH]CCCC2)cc1 + [H] | 4.290
4-chlorophenyl: Clc1ccc(C2CCCCC2)cc1 | Clc1ccc(C2[CH]CCCC2)cc1 + [H] | 4.291
benzyl: c1ccc(CC2CCCCC2)cc1 | [CH]1CCCCC1Cc1ccccc1 + [H] | 4.304
carboxymethyl: O=C(O)CC1CCCCC1 | O=C(O)CC1[CH]CCCC1 + [H] | 4.307
methoxycarbonyl: COC(=O)C1CCCCC1 | COC(=O)C1[CH]CCCC1 + [H] | 4.323
amino: NC1CCCCC1 | NC1[CH]CCCC1 + [H] | 4.328

H: O=[N+]([O-])c1ccccc1 | O=[N+]([O-])c1[c]cccc1 + [H] | 5.011
aminomethyl: NCc1cccc([N+](=O)[O-])c1 | NCc1cc[c]c([N+](=O)[O-])c1 + [H] | 5.016
methoxycarbonyl: COC(=O)c1cccc([N+](=O)[O-])c1 | COC(=O)c1cc[c]c([N+](=O)[O-])c1 + [H] | 5.018
formyl: O=Cc1cccc([N+](=O)[O-])c1 | O=Cc1cc[c]c([N+](=O)[O-])c1 + [H] | 5.022
carbamoyl: NC(=O)c1cccc([N+](=O)[O-])c1 | NC(=O)c1cc[c]c([N+](=O)[O-])c1 + [H] | 5.022
chloromethyl: O=[N+]([O-])c1cccc(CCl)c1 | O=[N+]([O-])c1[c]ccc(CCl)c1 + [H] | 5.026
4-cyanophenyl: N#Cc1ccc(-c2cccc([N+](=O)[O-])c2)cc1 | N#Cc1ccc(-c2cc[c]c([N+](=O)[O-])c2)cc1 + [H] | 5.032
nitro: O=[N+]([O-])c1cccc([N+](=O)[O-])c1 | O=[N+]([O-])c1[c]ccc([N+](=O)[O-])c1 + [H] | 5.041
mercapto: O=[N+]([O-])c1cccc(S)c1 | O=[N+]([O-])c1[c]ccc(S)c1 + [H] | 5.042
acetamido: CC(=O)Nc1cccc([N+](=O)[O-])c1 | CC(=O)Nc1cc[c]c([N+](=O)[O-])c1 + [H] | 5.042
methoxy: COc1cccc([N+](=O)[O-])c1 | COc1cc[c]c([N+](=O)[O-])c1 + [H] | 5.049
dimethylamino: CN(C)c1cccc([N+](=O)[O-])c1 | CN(C)c1cc[c]c([N+](=O)[O-])c1 + [H] | 5.053